Isomers of C14H20O3 (computed, isolated molecules, 298.15 K, ±0.7 kcal/mol)

{"isomer": "CC(C)(C)COC(=O)[C@@H](O)Cc1ccccc1", "enthalpy_above_the_lowest_of_these_kcal_per_mol": 0.0}
{"isomer": "C[C@@H](CCc1ccccc1)OC(=O)CCCO", "enthalpy_above_the_lowest_of_these_kcal_per_mol": 1.6}
{"isomer": "COc1ccc([C@@H](CC(C)C)OC(C)=O)cc1", "enthalpy_above_the_lowest_of_these_kcal_per_mol": 9.1}
{"isomer": "COc1ccc(COC(=O)CC(C)(C)C)cc1", "enthalpy_above_the_lowest_of_these_kcal_per_mol": 9.9}
{"isomer": "COc1ccc([C@@H](O)C(=O)CC(C)(C)C)cc1", "enthalpy_above_the_lowest_of_these_kcal_per_mol": 19.1}
{"isomer": "COC[C@@H](CCCc1ccccc1)C(=O)OC", "enthalpy_above_the_lowest_of_these_kcal_per_mol": 19.3}
{"isomer": "COc1ccc([C@@H](O)[C@H](O)CC2CCC2)cc1", "enthalpy_above_the_lowest_of_these_kcal_per_mol": 42.0}
{"isomer": "COc1ccc(COCOCC2CCC2)cc1", "enthalpy_above_the_lowest_of_these_kcal_per_mol": 59.0}